## Bonds broken and formed, calculated (isolated molecules, 298.15 K, bond dissociation enthalpies in kcal/mol, from a machine-learned potential, ±0.5 kcal/mol)

CC(=O)c1csc(S)n1 + OO (hydrogen peroxide) → CC(=O)O (acetic acid) + Oc1csc(S)n1; broken C-C in CC(=O)c1csc(S)n1 101.0, O-O in OO (hydrogen peroxide) 50.1; formed C-O in CC(=O)O (acetic acid) 109.3, C-O in Oc1csc(S)n1 115.2; ΔH 151.1 - 224.5 = -73.4 kcal/mol